## Reaction enthalpies from bond strengths (calculated, gas phase, 298.15 K, bond dissociation enthalpies in kcal/mol, from a machine-learned potential, ±0.5 kcal/mol)

N#Cc1ccc(CF)cc1 + [H][H] → FCc1ccccc1 + C#N: ΔH -1.3 kcal/mol
  broken: C-C in N#Cc1ccc(CF)cc1 133.6, H-H in [H][H] 104.1
  formed: C-H in FCc1ccccc1 112.7, C-H in C#N 126.3

C#CCC(=O)OCC(=O)O + BrBr → C#CBr + O=C(O)COC(=O)CBr: ΔH 6.4 kcal/mol
  broken: C-C in C#CCC(=O)OCC(=O)O 118.5, Br-Br in BrBr 46.0
  formed: C-Br in C#CBr 95.3, C-Br in O=C(O)COC(=O)CBr 62.8

COCCON=O + [H][H] → O=NO + CCOC: ΔH -17.0 kcal/mol
  broken: O-C in COCCON=O 60.3, H-H in [H][H] 104.1
  formed: O-H in O=NO 78.9, C-H in CCOC 102.5

O=CCOC(=O)NCc1ccccc1 + C → Cc1ccccc1 + CNC(=O)OCC=O: ΔH 4.8 kcal/mol
  broken: C-C in O=CCOC(=O)NCc1ccccc1 97.6, C-H in C 104.7
  formed: C-C in Cc1ccccc1 103.0, C-H in CNC(=O)OCC=O 94.5